**Isomers of C8H8N10O3 (calculated, isolated molecules, 298.15 K, machine-learned potential, ±0.013 eV)**

isomer	relative enthalpy (eV)
Cn1nc(/C(=N/OCn2ncnn2)OC(N)=O)nc1C#N	0.000
Cn1nc(/C(=N\OCn2ncnn2)OC(N)=O)nc1C#N	0.090